Calculated enthalpies of isomers (isolated molecules, 298.15 K):

C7H11NO3 (±0.9 kJ/mol):

isomer	relative enthalpy (kJ/mol)
CC[C@H]1C(=O)NC(=O)[C@@H]1OC	0.0
CC[C@H]1C(=O)NC(=O)[C@H]1OC	3.6

C8H14O3 (±2 kJ/mol):

isomer	relative enthalpy (kJ/mol)
O=C(O)[C@H](CCO)CC1CC1	19.9
C=CC[C@H](CCOC)C(=O)O	39.2
C=CC[C@H](CCCO)C(=O)O	0.0

C5H12FNO2 (±0.8 kJ/mol):

isomer	relative enthalpy (kJ/mol)
NCC[C@H](O)[C@@H](O)CF	0.0
NCC[C@H](O)[C@H](O)CF	8.9